**Geometry (calculated, gas phase, Å, at the energy minimum)**

23
C8H12O3
H -3.137 -2.616 -1.158
C 0.480 0.562 1.297
H 2.422 1.899 -1.891
C 0.721 0.925 0.031
O -1.963 -1.896 0.396
H -3.967 -1.822 0.211
H 0.119 2.562 -1.161
C -0.790 -1.867 -0.248
H 2.359 3.592 -1.406
H 0.285 -2.888 1.281
H 0.737 3.014 0.421
O 0.219 -1.086 2.938
C 0.890 2.338 -0.420
C 0.358 -1.956 0.726
H -3.084 -0.852 -1.003
C 2.264 2.569 -1.047
H 0.818 0.166 -0.739
H 3.055 2.387 -0.321
H 1.282 -1.939 0.153
C -3.112 -1.789 -0.453
H 0.388 1.304 2.082
O -0.685 -1.776 -1.445
C 0.339 -0.832 1.757

Structure: CC/C=C/C(=O)CC(=O)OC

23
C8H12O3
O 2.254 0.064 0.428
C -0.573 -0.256 0.434
H 0.302 -2.141 1.005
H 4.264 -1.302 3.184
C -1.326 -0.082 -1.940
H -1.925 2.447 -0.987
H -0.026 -1.040 2.347
H -3.556 2.521 -1.662
O 2.464 -1.173 2.290
H 4.345 -1.148 1.406
C 3.851 -0.809 2.312
H -1.066 -0.264 -2.978
C -2.661 0.548 -1.699
C 0.331 -1.095 1.322
H 3.955 0.269 2.394
O -1.393 0.485 0.941
C -0.406 -0.422 -1.024
C -2.570 2.073 -1.778
H -3.042 0.266 -0.721
H 0.524 -0.868 -1.348
H -3.357 0.186 -2.458
H -2.163 2.394 -2.737
C 1.772 -0.651 1.268

Structure: CC/C=C\C(=O)CC(=O)OC